# Conformers (computed, gas phase, atoms numbered as in the SMILES, hydrogens last, machine-learned potential, ±0.1 kcal/mol)

## C=CCC(=O)CCO

conformer,shape,energy above the lowest (kcal/mol)
1,C1-C2-C3-C4 -115°; C2-C3-C4-O5 -90°; C3-C4-C6-C7 -169°; C4-C6-C7-O8 -64°; C6-C7-O8-H18 65°; hydrogen bond O8-H···O5 2.14 Å,0.00
2,C1-C2-C3-C4 -116°; C2-C3-C4-O5 -93°; C3-C4-C6-C7 -178°; C4-C6-C7-O8 62°; C6-C7-O8-H18 -67°; hydrogen bond O8-H···O5 2.17 Å,0.24
3,C1-C2-C3-C4 -129°; C2-C3-C4-O5 -21°; C3-C4-C6-C7 176°; C4-C6-C7-O8 -62°; C6-C7-O8-H18 69°; hydrogen bond O8-H···O5 2.21 Å,0.26
4,C1-C2-C3-C4 111°; C2-C3-C4-O5 -106°; C3-C4-C6-C7 -171°; C4-C6-C7-O8 -64°; C6-C7-O8-H18 65°; hydrogen bond O8-H···O5 2.14 Å,0.75
5,C1-C2-C3-C4 15°; C2-C3-C4-O5 -96°; C3-C4-C6-C7 -170°; C4-C6-C7-O8 -64°; C6-C7-O8-H18 65°; hydrogen bond O8-H···O5 2.14 Å,0.89

## N#CCC(=O)C(=O)CC(F)F

conformer,shape,energy above the lowest (kcal/mol)
1,C2-C3-C4-O5 0°; C3-C4-C6-O7 -3°; C4-C6-C8-C9 -166°; C6-C8-C9-F10 70°,0.00
2,C2-C3-C4-O5 1°; C3-C4-C6-O7 7°; C4-C6-C8-C9 59°; C6-C8-C9-F10 167°,0.22
3,C2-C3-C4-O5 113°; C3-C4-C6-O7 -14°; C4-C6-C8-C9 165°; C6-C8-C9-F10 -70°,0.36
4,C2-C3-C4-O5 -116°; C3-C4-C6-O7 13°; C4-C6-C8-C9 170°; C6-C8-C9-F10 172°,0.80

## O=C(CC(=O)c1ccncc1)OC(F)(F)F

conformer,shape,energy above the lowest (kcal/mol)
1,O1-C2-C3-C4 -102°; C2-C3-C4-O5 3°; C3-C4-C6-C7 -3°; O1-C2-O12-C13 5°; C2-O12-C13-F14 -64°,0.00
2,O1-C2-C3-C4 -132°; C2-C3-C4-O5 -123°; C3-C4-C6-C7 -171°; O1-C2-O12-C13 2°; C2-O12-C13-F14 179°,0.07
3,O1-C2-C3-C4 -130°; C2-C3-C4-O5 -122°; C3-C4-C6-C7 -169°; O1-C2-O12-C13 2°; C2-O12-C13-F14 179°,0.07
4,O1-C2-C3-C4 -128°; C2-C3-C4-O5 -122°; C3-C4-C6-C7 -171°; O1-C2-O12-C13 2°; C2-O12-C13-F14 -62°,0.07

## C=C[C@H](S/C=C/F)C(N)=O

conformer,shape,energy above the lowest (kcal/mol)
1,C1-C2-C3-S4 -119°; C2-C3-S4-C5 -179°; C3-S4-C5-C6 -119°; C2-C3-C8-N9 79°; C3-C8-N9-H17 14°,0.00
2,C1-C2-C3-S4 -118°; C2-C3-S4-C5 180°; C3-S4-C5-C6 124°; C2-C3-C8-N9 71°; C3-C8-N9-H17 174°,0.18
3,C1-C2-C3-S4 -106°; C2-C3-S4-C5 66°; C3-S4-C5-C6 121°; C2-C3-C8-N9 176°; C3-C8-N9-H17 -15°,0.28
4,C1-C2-C3-S4 -114°; C2-C3-S4-C5 59°; C3-S4-C5-C6 120°; C2-C3-C8-N9 72°; C3-C8-N9-H17 176°,0.45
5,C1-C2-C3-S4 -122°; C2-C3-S4-C5 -69°; C3-S4-C5-C6 -96°; C2-C3-C8-N9 -17°; C3-C8-N9-H17 -6°,1.40

## F[C@H](Cl)c1ccco1

conformer,shape,energy above the lowest (kcal/mol)
1,F1-C2-C4-C5 12°,0.00
2,F1-C2-C4-C5 -119°,0.01

## C[S@](=O)/C=C/C=C/C#N

conformer,shape,energy above the lowest (kcal/mol)
1,C1-S2-C4-C5 119°; C4-C5-C6-C7 179°,0.00
2,C1-S2-C4-C5 -119°; C4-C5-C6-C7 -178°,2.34
3,C1-S2-C4-C5 119°; C4-C5-C6-C7 -32°,2.96
4,C1-S2-C4-C5 120°; C4-C5-C6-C7 31°,3.17
5,C1-S2-C4-C5 -118°; C4-C5-C6-C7 -29°,5.24